# Conformers (calculated, isolated molecules, atoms numbered as in the SMILES, hydrogens last, from a machine-learned potential, ±0.4 kJ/mol)

## COC(=O)[C@](C)(N)O

| conformer | shape | ΔE (kJ/mol) |
| --- | --- | --- |
| 1 | C1-O2-C3-O4 -2°; O2-C3-C5-C6 29°; C3-C5-N7-H15 180°; C3-C5-O8-H17 33°; hydrogen bond O8-H···O4 2.17 Å | 0.0 |
| 2 | C1-O2-C3-O4 0°; O2-C3-C5-C6 -175°; C3-C5-N7-H15 -60°; C3-C5-O8-H17 55° | 4.0 |
| 3 | C1-O2-C3-O4 0°; O2-C3-C5-C6 56°; C3-C5-N7-H15 -64°; C3-C5-O8-H17 6°; hydrogen bond O8-H···O4 2.02 Å | 5.6 |
| 4 | C1-O2-C3-O4 1°; O2-C3-C5-C6 -51°; C3-C5-N7-H15 -166°; C3-C5-O8-H17 -65° | 7.7 |
| 5 | C1-O2-C3-O4 0°; O2-C3-C5-C6 -85°; C3-C5-N7-H15 -67°; C3-C5-O8-H17 -41° | 12.8 |

## CNc1ccc(N(C)c2cc(SC)co2)cc1NN

| conformer | shape | ΔE (kJ/mol) |
| --- | --- | --- |
| 1 | C1-N2-C3-C4 6°; C5-C6-N7-C8 -16°; C6-N7-C9-C10 -13°; C10-C11-S12-C13 -67°; C16-C17-N18-N19 16° | 0.0 |
| 2 | C1-N2-C3-C4 -9°; C5-C6-N7-C8 -13°; C6-N7-C9-C10 -11°; C10-C11-S12-C13 -65°; C16-C17-N18-N19 -10° | 5.8 |
| 3 | C1-N2-C3-C4 -6°; C5-C6-N7-C8 -163°; C6-N7-C9-C10 15°; C10-C11-S12-C13 -68°; C16-C17-N18-N19 -14° | 7.1 |
| 4 | C1-N2-C3-C4 7°; C5-C6-N7-C8 145°; C6-N7-C9-C10 -153°; C10-C11-S12-C13 178°; C16-C17-N18-N19 16° | 8.7 |
| 5 | C1-N2-C3-C4 -99°; C5-C6-N7-C8 10°; C6-N7-C9-C10 17°; C10-C11-S12-C13 -71°; C16-C17-N18-N19 -25° | 10.1 |

## Clc1ccc([C@H]2N[C@@H]2Br)cc1

| conformer | shape | ΔE (kJ/mol) |
| --- | --- | --- |
| 1 | C4-C5-C6-N7 167° | 0.0 |
| 2 | C4-C5-C6-N7 -124° | 12.3 |